**Proton affinities (calculated, gas phase, 298.15 K, machine-learned potential, ±0.5 kcal/mol)**

COC(=O)CSSC:

ion formed	atom	proton affinity (kcal/mol)
COC(=[OH+])CSSC	O	202.2
COC(=O)CS[SH+]C	S	198.3
COC(=O)C[SH+]SC	S	194.6
C[OH+]C(=O)CSSC	O	188.8

COC(=O)CSSCF:

ion formed	atom	proton affinity (kcal/mol)
COC(=[OH+])CSSCF	O	203.7
COC(=O)CS[SH+]CF	S	190.2
COC(=O)C[SH+]SCF	S	188.9
C[OH+]C(=O)CSSCF	O	186.1